Calculated deprotonation enthalpies (isolated molecules, 298.15 K, from a machine-learned potential, ±0.5 kcal/mol)

CC(C)C1CC(Cl)C(=O)O1

| ion formed | atom | deprotonation enthalpy (kcal/mol) |
| --- | --- | --- |
| CC(C)C1C[C-](Cl)C(=O)O1 | C | 359.0 |

C=CC(CO)CC(C=C)S(C)=O

| ion formed | atom | deprotonation enthalpy (kcal/mol) |
| --- | --- | --- |
| C=C[C-](CC(C=C)CO)S(C)=O | C | 354.5 |
| C=CC(CO)CC(C=C)S([CH2-])=O | C | 366.6 |
| C=CC(C[O-])CC(C=C)S(C)=O | O | 368.0 |

NC1CCCN1

| ion formed | atom | deprotonation enthalpy (kcal/mol) |
| --- | --- | --- |
| NC1CCC[N-]1 | N | 385.4 |
| [NH-]C1CCCN1 | N | 389.4 |

O=CC1CCCCC1O

| ion formed | atom | deprotonation enthalpy (kcal/mol) |
| --- | --- | --- |
| O=C[C-]1CCCCC1O | C | 354.0 |
| O=CC1CCCCC1[O-] | O | 366.1 |

O=C(CCC(F)(F)F)OO

| ion formed | atom | deprotonation enthalpy (kcal/mol) |
| --- | --- | --- |
| O=C(CCC(F)(F)F)O[O-] | O | 346.1 |
| O=C([CH-]CC(F)(F)F)OO | C | 348.5 |